# Bond dissociation enthalpies, calculated (gas phase, 298.15 K, from a machine-learned potential, ±0.5 kcal/mol)

## CCCNS(C)(=O)=O

| bond | radicals formed | bond dissociation enthalpy (kcal/mol) |
| --- | --- | --- |
| C-S | CCCN[S](=O)=O + methyl radical, [CH3] | 74.5 |
| N-S | CCC[NH] + C[S](=O)=O | 75.0 |
| C-C | ethyl radical, [CH2]C + [CH2]NS(C)(=O)=O | 84.7 |
| C-N | [CH2]CC + CS([NH])(=O)=O | 88.5 |
| C-C | methyl radical, [CH3] + [CH2]CNS(C)(=O)=O | 90.5 |
| C-H | CC[CH]NS(C)(=O)=O + hydrogen atom, [H] | 94.9 |
| N-H | CCC[N]S(C)(=O)=O + hydrogen atom, [H] | 99.3 |
| C-H | C[CH]CNS(C)(=O)=O + hydrogen atom, [H] | 99.3 |
| C-H | [CH2]CCNS(C)(=O)=O + hydrogen atom, [H] | 101.6 |
| C-H | [CH2]S(=O)(=O)NCCC + hydrogen atom, [H] | 104.0 |

## CCCS(=O)(=O)NC

| bond | radicals formed | bond dissociation enthalpy (kcal/mol) |
| --- | --- | --- |
| N-S | CCC[S](=O)=O + C[NH] | 74.0 |
| C-S | [CH2]CC + CN[S](=O)=O | 74.4 |
| C-N | CCCS([NH])(=O)=O + methyl radical, [CH3] | 86.8 |
| C-C | methyl radical, [CH3] + [CH2]CS(=O)(=O)NC | 89.5 |
| C-C | ethyl radical, [CH2]C + [CH2]S(=O)(=O)NC | 92.0 |
| C-H | [CH2]NS(=O)(=O)CCC + hydrogen atom, [H] | 95.3 |
| C-H | C[CH]CS(=O)(=O)NC + hydrogen atom, [H] | 97.7 |
| N-H | CCCS(=O)(=O)[N]C + hydrogen atom, [H] | 100.1 |
| C-H | CC[CH]S(=O)(=O)NC + hydrogen atom, [H] | 100.3 |
| C-H | [CH2]CCS(=O)(=O)NC + hydrogen atom, [H] | 101.8 |

## CCCS(=O)(=O)NCC#N

| bond | radicals formed | bond dissociation enthalpy (kcal/mol) |
| --- | --- | --- |
| N-S | CCC[S](=O)=O + N#CC[NH] | 74.7 |
| C-S | [CH2]CC + N#CCN[S](=O)=O | 77.3 |
| C-N | CCCS([NH])(=O)=O + [CH2]C#N | 78.0 |
| C-H | CCCS(=O)(=O)N[CH]C#N + hydrogen atom, [H] | 87.8 |
| C-C | methyl radical, [CH3] + [CH2]CS(=O)(=O)NCC#N | 89.4 |
| C-C | ethyl radical, [CH2]C + [CH2]S(=O)(=O)NCC#N | 92.6 |
| C-H | C[CH]CS(=O)(=O)NCC#N + hydrogen atom, [H] | 97.6 |
| C-H | CC[CH]S(=O)(=O)NCC#N + hydrogen atom, [H] | 99.8 |
| C-H | [CH2]CCS(=O)(=O)NCC#N + hydrogen atom, [H] | 102.4 |
| N-H | CCCS(=O)(=O)[N]CC#N + hydrogen atom, [H] | 103.3 |
| C-C | [CH2]NS(=O)(=O)CCC + [C]#N | 112.4 |

## CCCS(=O)(=O)NCC(=O)O

| bond | radicals formed | bond dissociation enthalpy (kcal/mol) |
| --- | --- | --- |
| N-S | CCC[S](=O)=O + [NH]CC(=O)O | 74.2 |
| C-S | [CH2]CC + O=C(O)CN[S](=O)=O | 75.5 |
| C-N | CCCS([NH])(=O)=O + [CH2]C(=O)O | 83.9 |
| C-H | CCCS(=O)(=O)N[CH]C(=O)O + hydrogen atom, [H] | 86.3 |
| C-C | [CH2]NS(=O)(=O)CCC + O=[C]O | 87.5 |
| C-C | methyl radical, [CH3] + [CH2]CS(=O)(=O)NCC(=O)O | 89.2 |
| C-C | ethyl radical, [CH2]C + [CH2]S(=O)(=O)NCC(=O)O | 92.1 |
| C-H | C[CH]CS(=O)(=O)NCC(=O)O + hydrogen atom, [H] | 97.6 |
| C-H | CC[CH]S(=O)(=O)NCC(=O)O + hydrogen atom, [H] | 99.7 |
| C-H | [CH2]CCS(=O)(=O)NCC(=O)O + hydrogen atom, [H] | 101.9 |
| N-H | CCCS(=O)(=O)[N]CC(=O)O + hydrogen atom, [H] | 103.8 |
| C-O | CCCS(=O)(=O)NC[C]=O + hydroxyl radical, [OH] | 110.0 |
| O-H | CCCS(=O)(=O)NCC([O])=O + hydrogen atom, [H] | 111.4 |

## CCCS(=O)(=O)NCC(=O)OC

| bond | radicals formed | bond dissociation enthalpy (kcal/mol) |
| --- | --- | --- |
| N-S | CCC[S](=O)=O + COC(=O)C[NH] | 74.5 |
| C-S | [CH2]CC + COC(=O)CN[S](=O)=O | 75.4 |
| C-N | CCCS([NH])(=O)=O + [CH2]C(=O)OC | 84.3 |
| C-H | CCCS(=O)(=O)N[CH]C(=O)OC + hydrogen atom, [H] | 87.3 |
| C-C | [CH2]NS(=O)(=O)CCC + CO[C]=O | 88.8 |
| C-C | methyl radical, [CH3] + [CH2]CS(=O)(=O)NCC(=O)OC | 89.2 |
| C-O | CCCS(=O)(=O)NCC([O])=O + methyl radical, [CH3] | 89.9 |
| C-C | ethyl radical, [CH2]C + [CH2]S(=O)(=O)NCC(=O)OC | 92.1 |
| C-H | C[CH]CS(=O)(=O)NCC(=O)OC + hydrogen atom, [H] | 98.5 |
| C-H | CC[CH]S(=O)(=O)NCC(=O)OC + hydrogen atom, [H] | 99.4 |
| C-H | [CH2]OC(=O)CNS(=O)(=O)CCC + hydrogen atom, [H] | 100.7 |
| C-O | CCCS(=O)(=O)NC[C]=O + methoxy radical, C[O] | 101.4 |
| C-H | [CH2]CCS(=O)(=O)NCC(=O)OC + hydrogen atom, [H] | 101.9 |
| N-H | CCCS(=O)(=O)[N]CC(=O)OC + hydrogen atom, [H] | 104.9 |

## CCCS(=O)(=O)NCC(C)(C)C

| bond | radicals formed | bond dissociation enthalpy (kcal/mol) |
| --- | --- | --- |
| N-S | CCC[S](=O)=O + CC(C)(C)C[NH] | 74.2 |
| C-S | [CH2]CC + CC(C)(C)CN[S](=O)=O | 74.6 |
| C-C | [CH2]NS(=O)(=O)CCC + tert-butyl radical, C[C](C)C | 83.1 |
| C-C | CCCS(=O)(=O)NC[C](C)C + methyl radical, [CH3] | 88.2 |
| C-C | methyl radical, [CH3] + [CH2]CS(=O)(=O)NCC(C)(C)C | 89.4 |
| C-N | CCCS([NH])(=O)=O + [CH2]C(C)(C)C | 89.5 |
| C-C | ethyl radical, [CH2]C + [CH2]S(=O)(=O)NCC(C)(C)C | 91.4 |
| C-H | CCCS(=O)(=O)N[CH]C(C)(C)C + hydrogen atom, [H] | 95.2 |
| C-H | C[CH]CS(=O)(=O)NCC(C)(C)C + hydrogen atom, [H] | 98.4 |
| N-H | CCCS(=O)(=O)[N]CC(C)(C)C + hydrogen atom, [H] | 98.9 |
| C-H | CC[CH]S(=O)(=O)NCC(C)(C)C + hydrogen atom, [H] | 100.0 |
| C-H | [CH2]CCS(=O)(=O)NCC(C)(C)C + hydrogen atom, [H] | 102.0 |
| C-H | [CH2]C(C)(C)CNS(=O)(=O)CCC + hydrogen atom, [H] | 102.6 |

## CCCS(=O)(=O)NCC(C)=O

| bond | radicals formed | bond dissociation enthalpy (kcal/mol) |
| --- | --- | --- |
| N-S | CCC[S](=O)=O + CC(=O)C[NH] | 74.7 |
| C-S | [CH2]CC + CC(=O)CN[S](=O)=O | 75.1 |
| C-C | [CH2]NS(=O)(=O)CCC + acetyl radical, C[C]=O | 79.5 |
| C-H | CCCS(=O)(=O)N[CH]C(C)=O + hydrogen atom, [H] | 82.2 |
| C-N | CCCS([NH])(=O)=O + [CH2]C(C)=O | 83.2 |
| C-C | CCCS(=O)(=O)NC[C]=O + methyl radical, [CH3] | 86.4 |
| C-C | methyl radical, [CH3] + [CH2]CS(=O)(=O)NCC(C)=O | 89.2 |
| C-C | ethyl radical, [CH2]C + [CH2]S(=O)(=O)NCC(C)=O | 91.9 |
| C-H | [CH2]C(=O)CNS(=O)(=O)CCC + hydrogen atom, [H] | 96.8 |
| C-H | C[CH]CS(=O)(=O)NCC(C)=O + hydrogen atom, [H] | 97.5 |
| C-H | CC[CH]S(=O)(=O)NCC(C)=O + hydrogen atom, [H] | 99.3 |
| C-H | [CH2]CCS(=O)(=O)NCC(C)=O + hydrogen atom, [H] | 102.0 |
| N-H | CCCS(=O)(=O)[N]CC(C)=O + hydrogen atom, [H] | 103.5 |

## CCCS(=O)(=O)NCC(N)=O

| bond | radicals formed | bond dissociation enthalpy (kcal/mol) |
| --- | --- | --- |
| N-S | CCC[S](=O)=O + [NH]CC(N)=O | 72.9 |
| C-S | [CH2]CC + NC(=O)CN[S](=O)=O | 75.4 |
| C-C | [CH2]NS(=O)(=O)CCC + N[C]=O | 83.3 |
| C-N | CCCS([NH])(=O)=O + [CH2]C(N)=O | 85.6 |
| C-C | methyl radical, [CH3] + [CH2]CS(=O)(=O)NCC(N)=O | 89.1 |
| C-C | ethyl radical, [CH2]C + [CH2]S(=O)(=O)NCC(N)=O | 92.0 |
| C-H | CCCS(=O)(=O)N[CH]C(N)=O + hydrogen atom, [H] | 92.6 |
| C-H | C[CH]CS(=O)(=O)NCC(N)=O + hydrogen atom, [H] | 98.3 |
| C-H | CC[CH]S(=O)(=O)NCC(N)=O + hydrogen atom, [H] | 100.0 |
| N-H | CCCS(=O)(=O)[N]CC(N)=O + hydrogen atom, [H] | 100.4 |
| C-N | CCCS(=O)(=O)NC[C]=O + amino radical, [NH2] | 100.6 |
| C-H | [CH2]CCS(=O)(=O)NCC(N)=O + hydrogen atom, [H] | 102.1 |
| N-H | CCCS(=O)(=O)NCC([NH])=O + hydrogen atom, [H] | 113.5 |